Bonds broken and formed, calculated (isolated molecules, 298.15 K, bond dissociation enthalpies in kJ/mol, ±2 kJ/mol)

COCc1nnns1 + BrBr -> Brc1nnns1 + COCBr: ΔH 4 kJ/mol
  broken: C-C in COCc1nnns1 436, Br-Br in BrBr 192
  formed: C-Br in Brc1nnns1 334, C-Br in COCBr 290

COCn1ccnc1 + CCl -> C + COCn1cncc1Cl: ΔH -7 kJ/mol
  broken: H-C in COCn1ccnc1 505, C-Cl in CCl 350
  formed: H-C in C 438, C-Cl in COCn1cncc1Cl 424